Bond lengths and angles (calculated, isolated molecules, atoms numbered as in the SMILES, hydrogens last):

NC(=O)[C@H]1O[C@@H]1c1ccc(F)cc1:

bond,length (Å)
N1-C2,1.354
C2=O3,1.215
C2-C4,1.500
C4-O5,1.429
O5-C6,1.431
C6-C7,1.482
C7:C8,1.394
C8:C9,1.388
C9:C10,1.384
C10-F11,1.342
C10:C12,1.382
C12:C13,1.390
C6-C4,1.473
C13:C7,1.392
N1-H14,1.004
N1-H15,1.003
C4-H16,1.083
C6-H17,1.085
C8-H18,1.081
C9-H19,1.080
C12-H20,1.079
C13-H21,1.082

angle,value (degrees)
N1-C2-O3,124.9
N1-C2-C4,114.2
O3-C2-C4,120.9
C2-C4-O5,116.9
C2-C4-C6,120.2
O5-C4-C6,59.1
C4-O5-C6,62.0
O5-C6-C7,117.0
O5-C6-C4,58.9
C7-C6-C4,121.7
C6-C7-C8,120.9
C6-C7-C13,119.6
C8-C7-C13,119.5
C7-C8-C9,120.5

O=C(NC(=O)c1ccccc1)N[C@H]1CCc2n[nH]nc21:

bond,length (Å)
O1=C2,1.217
C2-N3,1.413
N3-C4,1.371
C4=O5,1.221
C4-C6,1.493
C6:C7,1.395
C7:C8,1.390
C8:C9,1.390
C9:C10,1.392
C10:C11,1.388
C2-N12,1.342
N12-C13,1.454
C13-C14,1.558
C14-C15,1.555
C15-C16,1.492
C16:N17,1.328
N17:N18,1.336
N18:N19,1.331
N19:C20,1.329
C11:C6,1.394
C20-C13,1.492
C20:C16,1.388
N3-H21,1.005
C7-H22,1.082
C8-H23,1.080
C9-H24,1.081
C10-H25,1.081
C11-H26,1.080
N12-H27,1.012
C13-H28,1.088
C14-H29,1.087
C14-H30,1.090
C15-H31,1.090
C15-H32,1.087
N18-H33,1.004

angle,value (degrees)
O1-C2-N3,118.8
O1-C2-N12,125.4
N3-C2-N12,115.8
C2-N3-C4,129.0
N3-C4-O5,123.2
N3-C4-C6,115.4
O5-C4-C6,121.4
C4-C6-C7,123.1
C4-C6-C11,117.1
C7-C6-C11,119.8
C6-C7-C8,120.0
C7-C8-C9,120.0
C8-C9-C10,120.0
C9-C10-C11,120.1

CC(=O)c1ccc2c(C(C)(C)C)c[nH]c2c1:

bond,length (Å)
C1-C2,1.508
C2=O3,1.217
C2-C4,1.490
C4:C5,1.410
C5:C6,1.382
C6:C7,1.404
C7:C8,1.441
C8-C9,1.508
C9-C10,1.533
C9-C11,1.527
C9-C12,1.532
C8:C13,1.371
C13:N14,1.375
N14:C15,1.371
C15:C16,1.388
C16:C4,1.389
C15:C7,1.416
C1-H17,1.085
C1-H18,1.090
C1-H19,1.090
C5-H20,1.080
C6-H21,1.080
C10-H22,1.091
C10-H23,1.089
C10-H24,1.090
C11-H25,1.091
C11-H26,1.090
C11-H27,1.091
C12-H28,1.091
C12-H29,1.090
C12-H30,1.089
C13-H31,1.076
N14-H32,1.002
C16-H33,1.081

angle,value (degrees)
C1-C2-O3,120.5
C1-C2-C4,118.7
O3-C2-C4,120.8
C2-C4-C5,122.0
C2-C4-C16,117.7
C5-C4-C16,120.3
C4-C5-C6,121.5
C5-C6-C7,119.3
C6-C7-C8,134.7
C6-C7-C15,118.0
C8-C7-C15,107.3
C7-C8-C9,127.6
C7-C8-C13,105.8
C9-C8-C13,126.6

CCc1cncc(F)c1:

bond,length (Å)
C1-C2,1.528
C2-C3,1.502
C3:C4,1.395
C4:N5,1.334
N5:C6,1.333
C6:C7,1.384
C7-F8,1.341
C7:C9,1.380
C9:C3,1.392
C1-H10,1.089
C1-H11,1.089
C1-H12,1.089
C2-H13,1.090
C2-H14,1.090
C4-H15,1.083
C6-H16,1.081
C9-H17,1.081

angle,value (degrees)
C1-C2-C3,111.7
C2-C3-C4,121.1
C2-C3-C9,121.5
C4-C3-C9,117.4
C3-C4-N5,124.5
C4-N5-C6,117.7
N5-C6-C7,121.5
C6-C7-F8,119.2
C6-C7-C9,121.1
F8-C7-C9,119.7
C7-C9-C3,117.8